Conformers, calculated (gas phase, atoms numbered as in the SMILES, hydrogens last, ±0.1 kcal/mol)

NC(=O)c1ccn[nH]1

| conformer | shape | ΔE (kcal/mol) |
| --- | --- | --- |
| 1 | H9-N1-C2-O3 -179°; N1-C2-C4-C5 -1° | 0.00 |
| 2 | H9-N1-C2-O3 9°; N1-C2-C4-C5 159° | 4.05 |

13
NC(=O)c1ccn[nH]1 conformer 1, 0.00 kcal/mol
N -0.3859 1.9830 1.0523
C 0.6104 1.1201 0.7454
O 1.7747 1.3008 1.0597
C 0.2136 -0.0829 -0.0121
C -0.9723 -0.5934 -0.5072
C -0.6004 -1.7972 -1.1291
N 0.7108 -2.0184 -1.0294
N 1.1735 -0.9678 -0.3509
H -1.3367 1.8041 0.7969
H -0.1570 2.8053 1.5785
H -1.9581 -0.1698 -0.4344
H -1.2225 -2.5098 -1.6412
H 2.1498 -0.8741 -0.1285

13
NC(=O)c1ccn[nH]1 conformer 2, 4.05 kcal/mol
N 1.6531 -0.5753 -1.4553
C 1.0785 -0.9758 -0.2711
O 1.4544 -1.9464 0.3499
C -0.0034 -0.0994 0.2197
C -1.0264 -0.3671 1.1024
C -1.7551 0.8325 1.1720
N -1.2237 1.7817 0.4038
N -0.1738 1.1884 -0.1792
H 2.3097 -1.2334 -1.8406
H 1.0729 -0.1013 -2.1254
H -1.2057 -1.3001 1.6032
H -2.6382 1.0509 1.7462
H 0.4577 1.7453 -0.7256

CN(C)c1ccc2nc(Br)[nH]c2c1

| conformer | shape | ΔE (kcal/mol) |
| --- | --- | --- |
| 1 | C1-N2-C4-C5 177° | 0.00 |
| 2 | C1-N2-C4-C5 2° | 0.70 |

NC/C=C/C=C/C=C/c1ccco1

| conformer | shape | ΔE (kcal/mol) |
| --- | --- | --- |
| 1 | H14-N1-C2-C3 -175°; N1-C2-C3-C4 -124°; C3-C4-C5-C6 -180°; C5-C6-C7-C8 -180°; C7-C8-C9-C10 0° | 0.00 |
| 2 | H14-N1-C2-C3 59°; N1-C2-C3-C4 0°; C3-C4-C5-C6 180°; C5-C6-C7-C8 180°; C7-C8-C9-C10 0° | 0.10 |
| 3 | H14-N1-C2-C3 -68°; N1-C2-C3-C4 -7°; C3-C4-C5-C6 180°; C5-C6-C7-C8 -180°; C7-C8-C9-C10 1° | 0.31 |
| 4 | H14-N1-C2-C3 178°; N1-C2-C3-C4 121°; C3-C4-C5-C6 -180°; C5-C6-C7-C8 180°; C7-C8-C9-C10 -180° | 0.45 |
| 5 | H14-N1-C2-C3 176°; N1-C2-C3-C4 126°; C3-C4-C5-C6 -27°; C5-C6-C7-C8 179°; C7-C8-C9-C10 178° | 1.90 |